Bonds broken and formed (calculated, gas phase, 298.15 K, bond dissociation enthalpies in kJ/mol, ±1.9 kJ/mol)

CC(F)CCCl + OO (hydrogen peroxide) -> CO (methanol) + OC(F)CCCl
Broken: C-C in CC(F)CCCl 390, O-O in OO (hydrogen peroxide) 210
Formed: C-O in CO (methanol) 384, C-O in OC(F)CCCl 439
ΔH = 600 - 823 = -223 kJ/mol